**Isomers of C14H13NO, computed (isolated molecules, 298.15 K, ±0.3 kcal/mol)**

isomer: relative enthalpy (kcal/mol)
O/C(=C\c1ccncc1)Cc1ccccc1: 0.0
O/C(=C/c1ccncc1)Cc1ccccc1: 2.2